Calculated positions (Å) and forces (eV/Å, ±0.009), one bond to hydrogen stretched or pressed. Atoms in the order of the SMILES, hydrogens last

molecule	bond	relaxed length (Å)	length (Å)	force on H, away from its neighbour (eV/Å)	energy above the relaxed shape (eV)
O=C1OC[C@H](CCl)[C@H]1[C@@H]1CO1	C10–H20	1.082	1.190	-2.733	0.163
C#CC[C@H](C)OS(C)(=O)=O	C3–H13	1.090	0.959	6.375	0.367
C#CCSCCC=C	C3–H11	1.089	1.415	-4.437	0.986

**O=C1OC[C@H](CCl)[C@H]1[C@@H]1CO1**

atom x y z Fx Fy Fz
O1 0.924 -0.046 2.457 -0.012 -0.002 -0.021
C2 0.317 -0.295 1.456 0.027 0.010 0.026
O3 -0.753 -1.119 1.439 -0.018 -0.007 0.003
C4 -1.349 -1.131 0.134 0.003 0.005 -0.003
C5 -0.235 -0.715 -0.831 -0.007 -0.014 -0.010
C6 0.539 -1.938 -1.288 0.026 0.004 0.006
Cl7 1.885 -1.485 -2.370 -0.008 -0.002 0.003
C8 0.602 0.216 0.050 -0.003 -0.004 -0.002
C9 0.187 1.656 -0.109 0.036 0.053 -0.007
C10 0.085 2.597 1.002 0.142 2.462 -0.605
O11 -1.091 1.993 0.436 0.057 0.060 0.075
H12 -2.172 -0.419 0.122 0.001 -0.007 0.002
H13 -1.723 -2.137 -0.041 -0.001 0.004 -0.002
H14 -0.641 -0.199 -1.701 0.009 0.000 0.005
H15 0.973 -2.474 -0.446 -0.007 0.015 -0.009
H16 -0.098 -2.613 -1.852 -0.010 -0.007 0.002
H17 1.670 0.131 -0.150 -0.005 0.001 -0.001
H18 0.361 2.056 -1.102 0.003 0.009 -0.013
H19 0.331 2.267 2.001 -0.002 0.092 0.016
H20 0.196 3.760 0.775 -0.231 -2.670 0.538

**C#CC[C@H](C)OS(C)(=O)=O**

atom x y z Fx Fy Fz
C1 -1.291 1.093 -2.510 -0.004 0.001 -0.005
C2 -1.408 0.238 -1.669 0.017 0.129 -0.011
C3 -1.520 -0.805 -0.654 1.018 5.312 2.722
C4 -0.267 -0.931 0.200 -0.018 0.113 0.073
C5 -0.342 -2.087 1.169 -0.016 -0.013 0.000
O6 -0.174 0.309 0.953 0.032 0.005 0.014
S7 1.255 0.930 1.220 0.016 -0.025 -0.017
C8 1.503 1.918 -0.214 0.022 -0.004 0.018
O9 2.223 -0.118 1.221 -0.011 0.018 0.001
O10 1.096 1.782 2.342 -0.004 0.006 0.007
H11 -1.208 1.846 -3.255 0.001 -0.017 0.012
H12 -2.369 -0.599 0.000 0.023 0.086 0.046
H13 -1.682 -1.649 -1.080 -1.068 -5.615 -2.824
H14 0.613 -1.021 -0.435 0.010 -0.002 -0.011
H15 0.556 -2.115 1.782 -0.007 -0.004 -0.009
H16 -0.424 -3.026 0.623 -0.001 0.006 0.003
H17 -1.212 -1.978 1.816 0.015 0.000 -0.007
H18 1.485 1.280 -1.093 -0.004 -0.007 -0.009
H19 0.712 2.659 -0.258 -0.010 0.007 -0.001
H20 2.475 2.389 -0.101 -0.007 -0.001 -0.001

**C#CCSCCC=C**

atom x y z Fx Fy Fz
C1 2.194 -0.532 2.029 0.005 -0.069 0.073
C2 2.159 0.321 1.178 0.201 0.320 -0.242
C3 2.065 1.326 0.130 3.175 1.642 -0.273
S4 1.776 0.618 -1.518 0.196 0.131 0.039
C5 0.334 -0.412 -1.180 -0.014 0.004 0.078
C6 -0.909 0.358 -0.742 -0.005 -0.035 -0.015
C7 -2.075 -0.566 -0.567 0.007 0.020 -0.022
C8 -2.682 -0.793 0.597 -0.028 -0.020 0.034
H9 2.244 -1.275 2.785 -0.012 0.004 -0.009
H10 1.282 2.044 0.370 0.270 0.175 -0.018
H11 3.282 2.039 0.016 -3.830 -2.208 0.374
H12 0.602 -1.159 -0.432 -0.001 -0.002 -0.007
H13 0.149 -0.934 -2.120 0.018 0.008 -0.011
H14 -0.716 0.870 0.200 0.003 0.011 0.015
H15 -1.134 1.118 -1.493 0.001 0.007 -0.005
H16 -2.417 -1.089 -1.454 0.003 0.003 0.003
H17 -2.362 -0.289 1.501 -0.003 -0.011 -0.011
H18 -3.511 -1.481 0.676 0.016 0.020 -0.001